Bond dissociation enthalpy by substituent, computed (isolated molecules, 298.15 K, machine-learned potential, ±0.5 kcal/mol):

substituent	molecule	product	bond dissociation enthalpy (kcal/mol)
phenyl	O=C(O)c1cc(-c2ccccc2)n[nH]1	O=C(O)C1=CC(c2ccccc2)=N[N]1 + [H]	104.2
tert-butyl	CC(C)(C)c1cc(C(=O)O)[nH]n1	CC(C)(C)C1=N[N]C(C(=O)O)=C1 + [H]	108.9
bromo	O=C(O)c1cc(Br)n[nH]1	O=C(O)C1=CC(Br)=N[N]1 + [H]	109.0
fluoro	O=C(O)c1cc(F)n[nH]1	O=C(O)C1=CC(F)=N[N]1 + [H]	109.3
carbamoyl	NC(=O)c1cc(C(=O)O)[nH]n1	NC(=O)C1=N[N]C(C(=O)O)=C1 + [H]	113.3
cyano	N#Cc1cc(C(=O)O)[nH]n1	N#CC1=N[N]C(C(=O)O)=C1 + [H]	113.6
nitro	O=C(O)c1cc([N+](=O)[O-])n[nH]1	O=C(O)C1=CC([N+](=O)[O-])=N[N]1 + [H]	117.8
trifluoromethyl	O=C(O)c1cc(C(F)(F)F)n[nH]1	O=C(O)C1=CC(C(F)(F)F)=N[N]1 + [H]	118.7